## Proton affinities of CC(=O)COCCO, calculated (gas phase, 298.15 K, from a machine-learned potential, ±1.9 kJ/mol)

ion formed: atom | proton affinity (kJ/mol)
- CC(=[OH+])COCCO: O | 892.6
- CC(=O)C[OH+]CCO: O | 853.2